Calculated geometry and vibrations (gas phase, Å, at the energy minimum)

CO[C@H]1[C@H]2[C@H]([C@H](/N=N\c3ccccc3)C[C@@H]1C)N(P(C)C)N[C@@H]2Cl, C17H26ClN4OP

Harmonic vibrations (cm^-1): 14, 21, 30, 43, 57, 66, 82, 87, 112, 120, 136, 140, 174, 185, 199, 205, 212, 224, 228, 230, 274, 284, 299, 309, 319, 325, 343, 386, 404, 415, 434, 443, 480, 493, 502, 519, 549, 582, 622, 636, 654, 683, 688, 708, 722, 763, 775, 826, 834, 844, 851, 859, 875, 891, 907, 928, 930, 953, 966, 983, 993, 994, 1003, 1016, 1018, 1046, 1052, 1058, 1080, 1097, 1111, 1125, 1132, 1143, 1148, 1165, 1171, 1176, 1182, 1187, 1195, 1198, 1201, 1227, 1240, 1268, 1282, 1300, 1300, 1312, 1317, 1319, 1333, 1345, 1353, 1363, 1375, 1382, 1400, 1410, 1414, 1423, 1456, 1458, 1471, 1472, 1481, 1484, 1486, 1492, 1502, 1504, 1510, 1514, 1519, 1592, 1629, 1641, 2959, 2968, 3004, 3018, 3025, 3025, 3028, 3032, 3034, 3065, 3067, 3077, 3083, 3104, 3114, 3121, 3124, 3128, 3133, 3142, 3180, 3186, 3195, 3200, 3210, 3455
Zero-point energy: 1097.9 kJ/mol
Entropy at 298.15 K (vibrations below 60 cm^-1 counted as 60): 696.6 J/(mol K)
Rotational constants (GHz): 0.247, 0.162, 0.128

50
C17H26ClN4OP
C -0.0809 -0.2366 2.2699
H 0.5610 2.9667 -1.0146
P -2.4011 0.9773 -1.8009
H -1.5607 1.0481 -4.0915
H 0.7293 -5.8696 -1.4512
H -3.2784 3.1619 -2.3471
C -1.4478 -3.0792 0.0817
H 0.0083 -6.0151 0.9116
C -0.5346 -0.5963 0.8513
H 1.6822 0.2409 -0.2663
C -0.4066 0.6608 0.0101
C 1.6231 0.8114 3.7764
H 2.0537 -0.3502 2.0300
H 0.0388 -3.9348 -2.8314
C 2.9687 3.3967 1.3819
C 1.0359 2.0068 -1.2185
C 1.4658 1.5702 1.3802
H 2.5358 3.8329 0.4787
H -2.1978 3.2576 -0.9633
H -0.8183 0.4561 2.6871
C -1.0858 -4.1745 0.8576
C -2.3889 0.5604 -3.5782
N -2.3476 -2.1072 0.6468
C -0.2876 -5.1704 0.3057
H -2.3137 -0.5191 -3.7019
H 4.0360 3.5982 1.3860
C 1.0530 1.0983 -0.0027
O 2.8141 1.9937 1.4176
H 0.8606 0.5464 -2.5820
H -1.5194 3.1204 -2.6098
H -1.0090 1.4384 0.5021
N -0.7637 0.5539 -1.4198
H 1.5618 -0.0420 4.4511
C -1.0543 -2.9910 -1.2506
H -0.1068 -1.1317 2.8941
H 0.0831 -1.3892 0.4260
C -0.2711 -4.0008 -1.7976
C -2.3274 2.8077 -1.9482
H -3.3313 0.8872 -4.0178
N -1.9554 -0.9722 0.9669
H -1.4280 -4.2379 1.8814
H 2.5102 3.8616 2.2593
H 2.6224 1.2350 3.8464
N 0.2466 1.2601 -2.1986
Cl 2.6258 2.3441 -1.9218
C 0.1189 -5.0883 -1.0219
H 0.8100 2.3917 1.7048
C 1.3130 0.3917 2.3471
H 0.9044 1.5590 4.1187
H -1.3460 -2.1291 -1.8350

CO[C@H]1[C@H]2[C@@H]([C@H](/N=N/c3ccccc3)C[C@@H]1C)N(P(C)C)N[C@H]2Cl, C17H26ClN4OP

Harmonic vibrations (cm^-1): 13, 16, 32, 38, 54, 65, 76, 88, 113, 124, 141, 153, 186, 194, 202, 212, 216, 226, 233, 242, 257, 270, 287, 297, 318, 349, 355, 381, 403, 416, 448, 465, 477, 503, 508, 556, 562, 592, 621, 632, 667, 686, 703, 710, 723, 779, 795, 815, 831, 847, 859, 863, 875, 884, 911, 915, 922, 943, 951, 969, 995, 997, 1010, 1017, 1020, 1035, 1042, 1052, 1087, 1097, 1108, 1117, 1132, 1142, 1148, 1154, 1166, 1173, 1175, 1186, 1198, 1213, 1224, 1250, 1252, 1285, 1299, 1305, 1312, 1313, 1319, 1324, 1334, 1342, 1344, 1355, 1374, 1379, 1388, 1399, 1411, 1420, 1457, 1471, 1472, 1480, 1482, 1486, 1488, 1495, 1502, 1502, 1512, 1515, 1519, 1574, 1638, 1646, 2990, 3006, 3019, 3022, 3028, 3032, 3033, 3046, 3046, 3050, 3084, 3090, 3102, 3103, 3114, 3118, 3123, 3135, 3135, 3140, 3183, 3192, 3200, 3207, 3212, 3482
Zero-point energy: 1100.5 kJ/mol
Entropy at 298.15 K (vibrations below 60 cm^-1 counted as 60): 693.7 J/(mol K)
Rotational constants (GHz): 0.281, 0.146, 0.120

50
C17H26ClN4OP
P -3.0192 -1.3145 0.4258
C 1.0728 1.5997 2.4899
H 0.9859 -2.3105 3.7342
H 2.6173 -1.6497 3.9686
C 0.6042 1.0589 -5.9426
H -1.5229 2.8204 -3.9663
H 1.1531 3.0282 0.8667
C 1.1030 0.7091 -3.6073
H 1.9215 1.4876 0.5292
H -0.5078 -1.1623 2.5290
Cl 2.1786 -1.5442 0.0984
H -4.3432 -2.6084 -1.1194
H 0.5194 -2.7110 1.2048
H 3.1730 2.0268 2.7299
H 0.8251 0.8645 -6.9826
N -0.4489 -1.6298 -0.3341
H 1.4712 -1.7090 5.3296
C 0.5199 -1.7163 0.7676
H -2.3536 -2.6750 2.3466
H -3.5960 -3.4614 1.3780
H 2.1913 -0.1959 2.2548
H 2.2007 -0.1804 -5.2145
C -3.4172 -2.0389 -1.2003
C 0.0445 1.5546 -3.2726
C 2.2241 2.2967 3.1981
H 2.1162 3.3793 3.1359
C 1.5681 -1.5459 4.2602
N -0.3255 1.8704 -1.9271
C -0.8504 0.2469 0.9971
H -1.9143 -3.4693 0.8078
H -2.6143 -2.6952 -1.5363
C -0.7189 2.1618 -4.2627
C 1.3788 0.4678 -4.9450
H -1.6253 0.6343 1.6576
O 1.0946 -0.2466 3.9890
C -0.2115 1.4629 0.2889
N -1.4605 -0.6865 0.0576
H 2.2655 2.0106 4.2463
C 0.1138 -0.6413 1.7973
H 0.1302 1.9031 2.9576
N 0.1630 1.1038 -1.0781
C -0.4438 1.9052 -5.6012
H 0.0302 -1.2057 -1.1220
C 1.1956 0.0877 2.6151
C 1.0520 1.9517 1.0056
H -1.0421 2.3670 -6.3736
H 1.6955 0.2631 -2.8215
H -0.9592 2.2570 0.2398
C -2.6736 -2.8814 1.3256
H -3.5611 -1.2402 -1.9254